Bond dissociation enthalpies (calculated, gas phase, 298.15 K, from a machine-learned potential, ±0.02 eV)

**NCOCc1ccccc1**

bond  radicals formed          bond dissociation enthalpy (eV)
C-H   NCOCc1cc[c]cc1 + [H]     4.895
C-H   NCOCc1[c]cccc1 + [H]     4.884
C-H   NCOCc1c[c]ccc1 + [H]     4.878
N-H   [NH]COCc1ccccc1 + [H]    4.421
C-C   [CH2]OCN + [c]1ccccc1    4.272
C-H   N[CH]OCc1ccccc1 + [H]    4.112
C-N   [NH2] + [CH2]OCc1ccccc1  3.827
C-O   [CH2]N + [O]Cc1ccccc1    3.636
C-H   NCO[CH]c1ccccc1 + [H]    3.602
C-O   NC[O] + [CH2]c1ccccc1    3.140

**CS(=O)(=O)CC=CCCO**

bond  radicals formed               bond dissociation enthalpy (eV)
C-H   CS(=O)(=O)C[C]=CCCO + [H]     4.761
C-H   CS(=O)(=O)CC=[C]CCO + [H]     4.706
O-H   CS(=O)(=O)CC=CCC[O] + [H]     4.648
C-C   [CH2]S(C)(=O)=O + [CH]=CCCO   4.627
C-H   [CH2]S(=O)(=O)CC=CCCO + [H]   4.551
C-C   [CH]=CCS(C)(=O)=O + [CH2]CO   4.527
C-O   [CH2]CC=CCS(C)(=O)=O + [OH]   4.199
C-H   CS(=O)(=O)CC=CC[CH]O + [H]    4.127
C-H   CS(=O)(=O)[CH]C=CCCO + [H]    3.921
C-H   CS(=O)(=O)CC=C[CH]CO + [H]    3.854
C-C   [CH2]C=CCS(C)(=O)=O + [CH2]O  3.219
C-S   [CH3] + O=[S](=O)CC=CCCO      3.146
C-S   C[S](=O)=O + [CH2]C=CCCO      2.610

**COC(O)(CP(C)C)C(C)C**

bond  radicals formed                bond dissociation enthalpy (eV)
O-H   COC([O])(CP(C)C)C(C)C + [H]    4.650
C-H   [CH2]C(C)C(O)(CP(C)C)OC + [H]  4.383
C-O   CO[C](CP(C)C)C(C)C + [OH]      4.382
C-H   COC(O)([CH]P(C)C)C(C)C + [H]   4.250
C-H   [CH2]P(C)CC(O)(OC)C(C)C + [H]  4.243
C-H   COC(O)(CP(C)C)[C](C)C + [H]    4.174
C-H   [CH2]OC(O)(CP(C)C)C(C)C + [H]  4.171
C-O   C[O] + CC(C)[C](O)CP(C)C       3.872
C-C   C[CH]C(O)(CP(C)C)OC + [CH3]    3.814
C-C   CO[C](O)CP(C)C + C[CH]C        3.745
C-O   [CH3] + CC(C)C([O])(O)CP(C)C   3.651
C-C   CO[C](O)C(C)C + [CH2]P(C)C     3.646
C-P   COC(O)(C[P]C)C(C)C + [CH3]     3.294
C-P   [CH2]C(O)(OC)C(C)C + C[P]C     3.292

**CC(C)C1CCN(C(N)=O)C1**

bond  radicals formed                 bond dissociation enthalpy (eV)
N-H   CC(C)C1CCN(C([NH])=O)C1 + [H]   4.654
C-H   [CH2]C(C)C1CCN(C(N)=O)C1 + [H]  4.426
C-H   CC(C)C1[CH]CN(C(N)=O)C1 + [H]   4.301
C-H   C[C](C)C1CCN(C(N)=O)C1 + [H]    4.239
C-H   CC(C)[C]1CCN(C(N)=O)C1 + [H]    4.231
C-N   CC(C)C1CCN([C]=O)C1 + [NH2]     4.177
C-H   CC(C)C1[CH]N(C(N)=O)CC1 + [H]   3.941
C-H   CC(C)C1C[CH]N(C(N)=O)C1 + [H]   3.940
C-N   CC(C)C1CC[N]C1 + N[C]=O         3.871
C-C   [CH3] + C[CH]C1CCN(C(N)=O)C1    3.837
C-C   C[CH]C + NC(=O)N1C[CH]CC1       3.776

**COCCC(CO)S(C)(=O)=O**

bond  radicals formed                 bond dissociation enthalpy (eV)
O-H   COCCC(C[O])S(C)(=O)=O + [H]     4.669
C-H   [CH2]S(=O)(=O)C(CO)CCOC + [H]   4.508
C-H   COC[CH]C(CO)S(C)(=O)=O + [H]    4.343
C-H   COCC[C](CO)S(C)(=O)=O + [H]     4.249
C-H   [CH2]OCCC(CO)S(C)(=O)=O + [H]   4.201
C-O   [CH2]C(CCOC)S(C)(=O)=O + [OH]   4.189
C-H   CO[CH]CC(CO)S(C)(=O)=O + [H]    4.142
C-H   COCCC([CH]O)S(C)(=O)=O + [H]    4.085
C-C   [CH2]COC + CS(=O)(=O)[CH]CO     4.026
C-C   COCC[CH]S(C)(=O)=O + [CH2]O     3.855
C-O   C[O] + [CH2]CC(CO)S(C)(=O)=O    3.810
C-C   [CH2]OC + [CH2]C(CO)S(C)(=O)=O  3.795
C-O   [CH3] + CS(=O)(=O)C(CO)CC[O]    3.699
C-S   COCC[CH]CO + C[S](=O)=O         3.126
C-S   COCCC(CO)[S](=O)=O + [CH3]      3.113

**C#Cc1ccc2nc(C=O)[nH]c2c1**

bond  radicals formed                   bond dissociation enthalpy (eV)
C-C   [C]#C + O=Cc1nc2cc[c]cc2[nH]1     6.070
C-H   [C]#Cc1ccc2nc(C=O)[nH]c2c1 + [H]  5.653
C-H   C#Cc1[c]c2[nH]c(C=O)nc2cc1 + [H]  4.998
C-H   C#Cc1c[c]c2nc(C=O)[nH]c2c1 + [H]  4.990
C-H   C#Cc1[c]cc2nc(C=O)[nH]c2c1 + [H]  4.965
C-C   C#Cc1ccc2n[c][nH]c2c1 + [CH]=O    4.499
N-H   C#Cc1ccc2c(c1)[N]C(C=O)=N2 + [H]  4.489
C-H   C#Cc1ccc2nc([C]=O)[nH]c2c1 + [H]  4.108

**CS(=O)(=O)Oc1ccco1**

bond  radicals formed               bond dissociation enthalpy (eV)
C-H   CS(=O)(=O)Oc1[c]cco1 + [H]    5.288
C-H   CS(=O)(=O)Oc1cc[c]o1 + [H]    5.227
C-H   CS(=O)(=O)Oc1c[c]co1 + [H]    5.211
C-O   CS([O])(=O)=O + [c]1ccco1     4.580
C-H   [CH2]S(=O)(=O)Oc1ccco1 + [H]  4.556
C-S   [CH3] + O=[S](=O)Oc1ccco1     3.404
O-S   C[S](=O)=O + [O]c1ccco1       1.623